Reaction enthalpies from bond strengths (computed, isolated molecules, 298.15 K, bond dissociation enthalpies in kJ/mol, ±1.8 kJ/mol)

CC(N)C(N)=O + S → NC(=O)C(N)S + C; broken C-C in CC(N)C(N)=O 308.1, S-H in S 380.5; formed C-S in NC(=O)C(N)S 243.0, C-H in C 438.0; ΔH 688.6 - 681.0 = 7.6 kJ/mol